# Reaction enthalpies from bond strengths (computed, isolated molecules, 298.15 K, bond dissociation enthalpies in kJ/mol, ±2 kJ/mol)

NCc1ncccn1 + hydrogen fluoride, F -> Fc1ncccn1 + methylamine, CN
Broken: C-C in NCc1ncccn1 396.4, F-H in hydrogen fluoride, F 570.3
Formed: C-F in Fc1ncccn1 541.6, C-H in methylamine, CN 387.8
ΔH = 966.7 - 929.4 = 37.3 kJ/mol